Bond lengths and angles, computed (gas phase, atoms numbered as in the SMILES, hydrogens last):

**FC(F)[C@]1(OC(F)(F)F)NCC[C@@H]1Oc1nnn[nH]1**

bond: length (Å)
F1-C2: 1.356
C2-F3: 1.348
C2-C4: 1.521
C4-O5: 1.469
O5-C6: 1.343
C6-F7: 1.325
C6-F8: 1.341
C6-F9: 1.327
C4-N10: 1.406
N10-C11: 1.467
C11-C12: 1.540
C12-C13: 1.527
C13-O14: 1.443
O14-C15: 1.324
C15:N16: 1.308
N16:N17: 1.369
N17:N18: 1.282
N18:N19: 1.354
C13-C4: 1.530
N19:C15: 1.339

angle: value (degrees)
F1-C2-F3: 108.2
F1-C2-C4: 109.7
F3-C2-C4: 110.5
C2-C4-O5: 111.7
C2-C4-N10: 110.7
C2-C4-C13: 114.8
O5-C4-N10: 116.4
O5-C4-C13: 99.8
N10-C4-C13: 102.8
C4-O5-C6: 123.0
O5-C6-F7: 107.5
O5-C6-F8: 113.3
O5-C6-F9: 113.0
F7-C6-F8: 107.7

**FC(F)[C@]1(Oc2cnon2)CCCC[C@H](CNc2ccccn2)S1**

bond: length (Å)
F1-C2: 1.354
C2-F3: 1.354
C2-C4: 1.538
C4-O5: 1.441
O5-C6: 1.335
C6:C7: 1.424
C7:N8: 1.296
N8:O9: 1.369
O9:N10: 1.380
C4-C11: 1.523
C11-C12: 1.529
C12-C13: 1.534
C13-C14: 1.527
C14-C15: 1.522
C15-C16: 1.521
C16-N17: 1.447
N17-C18: 1.382
C18:C19: 1.408
C19:C20: 1.377
C20:C21: 1.398
C21:C22: 1.381
C22:N23: 1.342
C15-S24: 1.824
S24-C4: 1.822
N10:C6: 1.302
N23:C18: 1.331

angle: value (degrees)
F1-C2-F3: 107.6
F1-C2-C4: 109.0
F3-C2-C4: 109.2
C2-C4-O5: 109.2
C2-C4-C11: 110.2
C2-C4-S24: 105.8
O5-C4-C11: 104.4
O5-C4-S24: 112.6
C11-C4-S24: 114.6
C4-O5-C6: 121.9
O5-C6-C7: 123.1
O5-C6-N10: 127.4
C7-C6-N10: 109.5
C6-C7-N8: 108.5

**FC(F)[C@]1(Oc2cnon2)CCCNC1**

bond: length (Å)
F1-C2: 1.362
C2-F3: 1.355
C2-C4: 1.530
C4-O5: 1.450
O5-C6: 1.330
C6:C7: 1.425
C7:N8: 1.297
N8:O9: 1.366
O9:N10: 1.380
C4-C11: 1.528
C11-C12: 1.529
C12-C13: 1.523
C13-N14: 1.457
N14-C15: 1.448
C15-C4: 1.538
N10:C6: 1.302

angle: value (degrees)
F1-C2-F3: 106.9
F1-C2-C4: 109.6
F3-C2-C4: 109.9
C2-C4-O5: 107.4
C2-C4-C11: 112.6
C2-C4-C15: 112.0
O5-C4-C11: 110.9
O5-C4-C15: 102.3
C11-C4-C15: 111.0
C4-O5-C6: 121.0
O5-C6-C7: 123.2
O5-C6-N10: 127.5
C7-C6-N10: 109.3
C6-C7-N8: 108.5

**FC(F)[C@]12CC[C@H]1SC2**

bond: length (Å)
F1-C2: 1.361
C2-F3: 1.361
C2-C4: 1.495
C4-C5: 1.552
C5-C6: 1.550
C6-C7: 1.534
C7-S8: 1.836
S8-C9: 1.837
C7-C4: 1.556
C9-C4: 1.529

angle: value (degrees)
F1-C2-F3: 107.0
F1-C2-C4: 110.4
F3-C2-C4: 110.0
C2-C4-C5: 115.8
C2-C4-C7: 119.0
C2-C4-C9: 115.6
C5-C4-C7: 88.5
C5-C4-C9: 115.5
C7-C4-C9: 98.4
C4-C5-C6: 90.0
C5-C6-C7: 89.4
C6-C7-S8: 115.2
C6-C7-C4: 90.4
S8-C7-C4: 90.2

**FC(F)[C@]12CC[C@@H]1SC2**

bond: length (Å)
F1-C2: 1.359
C2-F3: 1.367
C2-C4: 1.522
C4-C5: 1.570
C5-C6: 1.593
C6-C7: 1.548
C7-S8: 1.878
S8-C9: 1.889
C7-C4: 1.488
C9-C4: 1.557

angle: value (degrees)
F1-C2-F3: 105.8
F1-C2-C4: 114.4
F3-C2-C4: 106.5
C2-C4-C5: 109.2
C2-C4-C7: 118.6
C2-C4-C9: 104.2
C5-C4-C7: 85.9
C5-C4-C9: 142.6
C7-C4-C9: 92.6
C4-C5-C6: 86.4
C5-C6-C7: 83.1
C6-C7-S8: 156.2
C6-C7-C4: 91.0
S8-C7-C4: 90.8